**Vibrations of C[Si](C)(C)C1(C(=O)O)CC1, C7H14O2Si (calculated, isolated molecules, harmonic)**

Harmonic vibrations (cm^-1): 31, 64, 122, 134, 149, 158, 160, 184, 210, 216, 237, 286, 288, 328, 401, 505, 584, 620, 668, 682, 698, 706, 759, 763, 777, 797, 854, 864, 867, 871, 885, 984, 997, 1056, 1095, 1122, 1207, 1251, 1276, 1285, 1287, 1295, 1395, 1456, 1462, 1462, 1467, 1469, 1482, 1482, 1508, 1780, 3028, 3029, 3029, 3106, 3107, 3108, 3113, 3128, 3129, 3152, 3154, 3241, 3253, 3780
Zero-point energy: 124.4 kcal/mol
Entropy at 298.15 K (vibrations below 60 cm^-1 counted as 60): 469.9 J/(mol K)
Rotational constants (GHz): 1.554, 0.942, 0.763